**Vibrations (computed, isolated molecules, harmonic)**

FC[C@@H]1C[C@@H]2CCC[C@H]1C2, C9H15F

Vibrational wavenumbers, cm⁻¹: 92, 146, 184, 260, 296, 346, 388, 410, 455, 466, 540, 715, 732, 797, 816, 837, 875, 897, 903, 922, 974, 990, 1011, 1029, 1052, 1062, 1090, 1102, 1121, 1130, 1151, 1188, 1210, 1227, 1260, 1287, 1289, 1303, 1307, 1332, 1344, 1358, 1361, 1378, 1388, 1391, 1401, 1436, 1488, 1493, 1501, 1502, 1516, 1526, 3024, 3025, 3035, 3037, 3045, 3052, 3053, 3062, 3065, 3068, 3074, 3086, 3090, 3105, 3113
Zero-point energy: 6.212 eV
Entropy at 298.15 K (vibrations below 60 cm^-1 counted as 60): 377.2 J/(mol K)
Rotational constants (GHz): 2.149, 1.033, 0.979

O[C@@H](CF)[C@@H](O)CCc1ccccc1, C11H15FO2

Vibrational wavenumbers, cm⁻¹: 24, 31, 45, 65, 123, 154, 170, 220, 236, 323, 358, 368, 392, 411, 438, 454, 497, 507, 536, 589, 629, 693, 712, 762, 775, 832, 861, 902, 929, 948, 960, 981, 989, 1004, 1019, 1047, 1052, 1078, 1101, 1117, 1134, 1161, 1172, 1196, 1199, 1216, 1235, 1273, 1290, 1315, 1324, 1333, 1356, 1367, 1375, 1409, 1413, 1434, 1456, 1478, 1487, 1499, 1513, 1533, 1632, 1655, 3004, 3031, 3053, 3063, 3079, 3084, 3114, 3137, 3164, 3176, 3185, 3194, 3206, 3791, 3802
Zero-point energy: 6.687 eV
Entropy at 298.15 K (vibrations below 60 cm^-1 counted as 60): 487.1 J/(mol K)
Rotational constants (GHz): 1.064, 0.393, 0.363